Relaxed molecules: calculated positions (Å); atoms in the order of the SMILES, hydrogens last

C/C=C(\O)CNC(C)=O

Bonds of each atom but hydrogen, with their lengths:
C1: C2 1.495, H10 1.091, H11 1.085, H12 1.091
C2: C1 1.495, C3 1.336, H13 1.081
C3: C2 1.336, O4 1.360, C5 1.499
O4: C3 1.360, H14 0.973
C5: C3 1.499, N6 1.460, H15 1.087, H16 1.092
N6: C5 1.460, C7 1.348, H17 1.003
C7: N6 1.348, C8 1.504, O9 1.228
C8: C7 1.504, H18 1.088, H19 1.087, H20 1.088
O9: C7 1.228

Double bonds: C2=C3, C7=O9

{"atoms": ["C", "C", "C", "O", "C", "N", "C", "C", "O", "H", "H", "H", "H", "H", "H", "H", "H", "H", "H", "H"],
 "positions": [[-0.768, 2.046, -2.672], [0.066, 0.948, -2.093], [-0.332, 0.157, -1.092], [-1.555, 0.305, -0.515], [0.512, -0.959, -0.553], [0.896, -0.782, 0.844], [0.036, -1.026, 1.853], [0.572, -0.871, 3.25], [-1.126, -1.365, 1.645], [-0.294, 3.018, -2.528], [-1.747, 2.07, -2.204], [-0.902, 1.911, -3.746], [1.05, 0.769, -2.503], [-1.64, -0.341, 0.207], [1.421, -1.045, -1.143], [-0.037, -1.9, -0.621], [1.803, -0.41, 1.056], [-0.068, -0.177, 3.791], [1.599, -0.515, 3.276], [0.512, -1.836, 3.75]]}

COc1ccc([C@H](O)CC2CC2)cc1

Bonds of each atom but hydrogen, with their lengths:
C1: O2 1.414, H15 1.092, H16 1.092, H17 1.084
O2: C1 1.414, C3 1.359
C3: O2 1.359, C4 1.399, C14 1.390
C4: C3 1.399, C5 1.382, H18 1.080
C5: C4 1.382, C6 1.401, H19 1.081
C6: C5 1.401, C7 1.505, C13 1.387
C7: C6 1.505, O8 1.426, C9 1.521, H20 1.097
O8: C7 1.426, H21 0.960
C9: C7 1.521, C10 1.503, H22 1.092, H23 1.092
C10: C9 1.503, C11 1.500, C12 1.503, H24 1.082
C11: C10 1.500, C12 1.505, H25 1.080, H26 1.079
C12: C10 1.503, C11 1.505, H27 1.081, H28 1.079
C13: C6 1.387, C14 1.397, H29 1.083
C14: C3 1.390, C13 1.397, H30 1.079

Aromatic bonds: C3:C4, C3:C14, C4:C5, C5:C6, C6:C13, C13:C14

{"atoms": ["C", "O", "C", "C", "C", "C", "C", "O", "C", "C", "C", "C", "C", "C", "H", "H", "H", "H", "H", "H", "H", "H", "H", "H", "H", "H", "H", "H", "H", "H"],
 "positions": [[3.133, 0.097, 3.698], [2.331, -0.958, 3.205], [1.342, -0.625, 2.335], [0.556, -1.688, 1.878], [-0.481, -1.454, 0.995], [-0.763, -0.158, 0.543], [-1.883, 0.082, -0.434], [-3.097, -0.528, 0.0], [-1.594, -0.496, -1.811], [-0.402, 0.139, -2.47], [-0.336, 0.195, -3.967], [-0.573, 1.454, -3.177], [0.024, 0.885, 1.007], [1.077, 0.668, 1.899], [2.533, 0.828, 4.243], [3.668, 0.598, 2.889], [3.846, -0.362, 4.374], [0.777, -2.683, 2.234], [-1.09, -2.279, 0.653], [-2.025, 1.165, -0.535], [-3.249, -0.265, 0.911], [-1.451, -1.574, -1.71], [-2.481, -0.345, -2.43], [0.541, -0.003, -1.958], [0.626, 0.071, -4.442], [-1.17, -0.215, -4.516], [-1.568, 1.876, -3.202], [0.227, 2.176, -3.123], [-0.18, 1.895, 0.672], [1.665, 1.506, 2.24]]}

C/C(=C\[SiH3])S(C)(=O)=O

Bonds of each atom but hydrogen, with their lengths:
C1: C2 1.496, H9 1.088, H10 1.091, H11 1.089
C2: C1 1.496, C3 1.337, S5 1.783
C3: C2 1.337, Si4 1.866, H12 1.087
Si4: C3 1.866, H13 1.476, H14 1.474, H15 1.474
S5: C2 1.783, C6 1.767, O7 1.435, O8 1.433
C6: S5 1.767, H16 1.087, H17 1.088, H18 1.086
O7: S5 1.435
O8: S5 1.433

Double bonds: C2=C3, S5=O7, S5=O8

{"atoms": ["C", "C", "C", "Si", "S", "C", "O", "O", "H", "H", "H", "H", "H", "H", "H", "H", "H", "H"],
 "positions": [[-0.422, -1.303, -0.781], [-0.064, 0.071, -0.309], [-0.884, 1.031, 0.131], [-2.74, 0.905, 0.278], [1.671, 0.468, -0.413], [2.4, -0.521, 0.857], [2.147, -0.018, -1.677], [1.86, 1.841, -0.048], [-1.501, -1.444, -0.779], [0.02, -2.067, -0.14], [-0.044, -1.464, -1.789], [-0.408, 1.966, 0.415], [-3.102, 0.305, 1.577], [-3.298, 0.07, -0.801], [-3.31, 2.262, 0.198], [2.223, -1.573, 0.647], [3.466, -0.307, 0.818], [1.986, -0.227, 1.817]]}

CC(=O)O/C=C/C=C\C=C/CC(=O)O

Bonds of each atom but hydrogen, with their lengths:
C1: C2 1.495, H15 1.084, H16 1.088, H17 1.087
C2: C1 1.495, O3 1.199, O4 1.365
O3: C2 1.199
O4: C2 1.365, C5 1.375
C5: O4 1.375, C6 1.337, H18 1.080
C6: C5 1.337, C7 1.445, H19 1.080
C7: C6 1.445, C8 1.351, H20 1.084
C8: C7 1.351, C9 1.449, H21 1.082
C9: C8 1.449, C10 1.344, H22 1.081
C10: C9 1.344, C11 1.497, H23 1.081
C11: C10 1.497, C12 1.505, H24 1.090, H25 1.095
C12: C11 1.505, O13 1.202, O14 1.349
O13: C12 1.202
O14: C12 1.349, H26 0.964

Double bonds: C2=O3, C5=C6, C7=C8, C9=C10, C12=O13

{"atoms": ["C", "C", "O", "O", "C", "C", "C", "C", "C", "C", "C", "C", "O", "O", "H", "H", "H", "H", "H", "H", "H", "H", "H", "H", "H", "H"],
 "positions": [[-2.472, 3.67, 4.074], [-1.543, 2.501, 3.993], [-1.028, 1.936, 4.917], [-1.351, 2.144, 2.69], [-0.517, 1.077, 2.451], [-0.308, 0.671, 1.194], [0.566, -0.444, 0.909], [0.85, -0.945, -0.313], [0.325, -0.452, -1.57], [0.617, -0.963, -2.778], [1.531, -2.124, -3.017], [1.331, -2.754, -4.369], [0.643, -2.33, -5.259], [2.054, -3.887, -4.487], [-2.584, 3.969, 5.11], [-3.438, 3.394, 3.657], [-2.079, 4.492, 3.481], [-0.074, 0.63, 3.329], [-0.808, 1.193, 0.391], [1.033, -0.913, 1.768], [1.535, -1.782, -0.355], [-0.349, 0.392, -1.538], [0.178, -0.521, -3.662], [1.416, -2.907, -2.268], [2.582, -1.822, -2.97], [1.891, -4.221, -5.377]]}